Calculated bonds broken and formed (gas phase, 298.15 K, bond dissociation enthalpies in kcal/mol, from a machine-learned potential, ±0.5 kcal/mol):

C=CC1CCCS1 + hydrogen fluoride (F) → C=CF + C1CCSC1; broken C-C in C=CC1CCCS1 92.6, F-H in hydrogen fluoride (F) 136.3; formed C-F in C=CF 124.1, C-H in C1CCSC1 91.2; ΔH 228.9 - 215.3 = 13.6 kcal/mol

CON1CCC(N(C)C)CC1=O + methane (C) → CON1CCC(C)CC1=O + dimethylamine (CNC); broken C-N in CON1CCC(N(C)C)CC1=O 77.9, C-H in methane (C) 104.7; formed C-C in CON1CCC(C)CC1=O 89.6, N-H in dimethylamine (CNC) 93.8; ΔH 182.6 - 183.4 = -0.8 kcal/mol

CN1CCC(C=O)CC1 + hydrogen bromide (Br) → O=CBr + CN1CCCCC1; broken C-C in CN1CCC(C=O)CC1 82.9, Br-H in hydrogen bromide (Br) 87.2; formed C-Br in O=CBr 67.7, C-H in CN1CCCCC1 99.2; ΔH 170.1 - 166.9 = 3.2 kcal/mol